Calculated bond strengths (isolated molecules, 298.15 K, machine-learned potential, ±0.5 kcal/mol)

O=C1CC(B(O)O)CO1

bond	radicals formed	bond dissociation enthalpy (kcal/mol)
C-B	O=C1C[CH]CO1 + O[B]O	100.2
B-O	O=C1CC([B]O)CO1 + [OH]	148.7
C-H	O=C1[CH]C(B(O)O)CO1 + [H]	93.6
C-H	O=C1C[C](B(O)O)CO1 + [H]	90.4
O-H	[O]B(O)C1COC(=O)C1 + [H]	114.3
C-H	O=C1CC(B(O)O)[CH]O1 + [H]	96.0

O=C1CC(Br)CO1

bond	radicals formed	bond dissociation enthalpy (kcal/mol)
C-Br	O=C1C[CH]CO1 + [Br]	67.7
C-H	O=C1[CH]C(Br)CO1 + [H]	94.3
C-H	O=C1C[C](Br)CO1 + [H]	97.4
C-H	O=C1CC(Br)[CH]O1 + [H]	93.3

O=C1CC(C(F)(F)F)CO1

bond	radicals formed	bond dissociation enthalpy (kcal/mol)
C-C	O=C1C[CH]CO1 + F[C](F)F	97.3
C-F	O=C1CC([C](F)F)CO1 + [F]	127.3
C-H	O=C1[CH]C(C(F)(F)F)CO1 + [H]	96.9
C-H	O=C1C[C](C(F)(F)F)CO1 + [H]	99.9
C-H	O=C1CC(C(F)(F)F)[CH]O1 + [H]	97.2

O=C1CC(C(F)F)CO1

bond	radicals formed	bond dissociation enthalpy (kcal/mol)
C-C	O=C1C[CH]CO1 + F[CH]F	92.8
C-F	O=C1CC([CH]F)CO1 + [F]	120.6
C-H	O=C1[CH]C(C(F)F)CO1 + [H]	96.4
C-H	O=C1C[C](C(F)F)CO1 + [H]	99.5
C-H	O=C1CC([C](F)F)CO1 + [H]	102.0
C-H	O=C1CC(C(F)F)[CH]O1 + [H]	97.2